Geometry and vibrations of CC(C)(C)N1C[C@H](OC(F)(F)F)c2cncnc2C[C@H]1CN, C14H21F3N4O, calculated (gas phase, Å, at the energy minimum)

Vibrational wavenumbers, cm⁻¹: 25, 39, 44, 60, 75, 84, 112, 128, 154, 173, 186, 207, 225, 241, 258, 270, 293, 317, 322, 331, 358, 371, 389, 397, 411, 418, 449, 456, 484, 500, 521, 541, 560, 613, 628, 634, 651, 668, 716, 744, 788, 816, 824, 862, 877, 890, 917, 921, 941, 944, 960, 964, 973, 1000, 1012, 1028, 1049, 1054, 1069, 1089, 1112, 1125, 1160, 1169, 1172, 1181, 1210, 1222, 1244, 1252, 1260, 1269, 1277, 1289, 1300, 1312, 1322, 1333, 1351, 1366, 1374, 1392, 1401, 1410, 1418, 1423, 1433, 1437, 1451, 1481, 1484, 1489, 1495, 1501, 1505, 1513, 1514, 1523, 1528, 1613, 1631, 1676, 2952, 2983, 3037, 3038, 3044, 3065, 3071, 3087, 3111, 3113, 3117, 3121, 3125, 3125, 3131, 3136, 3140, 3156, 3191, 3490, 3581
Zero-point energy: 9.699 eV
Entropy at 298.15 K (vibrations below 60 cm^-1 counted as 60): 617.4 J/(mol K)
Rotational constants (GHz): 0.302, 0.296, 0.172

43
CC(C)(C)N1C[C@H](OC(F)(F)F)c2cncnc2C[C@H]1CN C14H21F3N4O
C 2.597 -0.434 -1.717
C 2.332 -0.213 -0.220
C 3.055 1.058 0.237
C 2.954 -1.375 0.551
N 0.888 -0.063 0.114
C 0.213 0.889 -0.743
C -0.970 1.635 -0.122
O -0.611 2.164 1.178
C -0.350 3.471 1.209
F 0.013 3.800 2.434
F 0.635 3.824 0.367
F -1.411 4.219 0.871
C -2.222 0.825 0.020
C -3.402 1.232 -0.580
N -4.530 0.517 -0.530
C -4.442 -0.629 0.136
N -3.369 -1.120 0.761
C -2.254 -0.384 0.718
C -1.042 -0.917 1.413
C 0.127 -1.262 0.470
C -0.344 -2.135 -0.698
N -1.020 -3.324 -0.183
H 2.238 0.399 -2.320
H 2.122 -1.345 -2.077
H 3.669 -0.523 -1.890
H 4.119 0.978 0.015
H 2.927 1.189 1.310
H 2.686 1.955 -0.258
H 4.030 -1.357 0.387
H 2.774 -1.277 1.621
H 2.586 -2.345 0.216
H -0.164 0.459 -1.684
H 0.934 1.652 -1.024
H -1.196 2.471 -0.787
H -3.447 2.169 -1.126
H -5.338 -1.234 0.178
H -0.680 -0.184 2.133
H -1.341 -1.815 1.949
H 0.778 -1.884 1.075
H -0.966 -1.546 -1.383
H 0.528 -2.465 -1.261
H -1.165 -3.990 -0.929
H -1.939 -3.083 0.170